Horse cut from magnesium oxide, Mg26O26, heated, 1.5 ps at each temperature, computed:

| temperature (K) | bonds left from before heating | pieces | outcome |
| --- | --- | --- | --- |
| 300 | 99% | 1 | holds its shape |
| 700 | 96% | 1 | holds its shape |
| 1100 | 98% | 1 | bends but holds |
| 1600 | 77% | 1 | rearranges |
| 2200 | 67% | 1 | loses its order |

Relaxed (Å):
Mg -7.50 -0.38 0.73
O -7.05 -0.47 2.50
Mg -7.54 -1.19 -4.97
O -6.85 -1.70 -3.36
Mg -7.80 -1.23 -1.77
O -7.24 0.34 -5.88
Mg -5.24 -0.86 -2.67
O -6.17 -0.36 -0.76
Mg -5.37 -0.98 2.79
Mg -6.25 1.34 -4.74
O -5.41 1.12 -3.14
Mg -5.46 1.44 -1.28
O -3.62 -1.33 -1.87
Mg -4.03 -0.55 -0.02
O -3.79 -1.26 1.92
O -4.04 1.54 -0.12
Mg -1.78 -1.17 -1.69
O -2.00 -0.34 0.10
Mg -1.92 -1.13 1.88
Mg -2.19 1.65 0.05
O 0.10 -0.97 -1.70
Mg -0.10 -0.11 0.18
O -0.07 -0.92 2.07
O -0.35 1.95 0.17
Mg 1.94 -0.59 -1.60
O 1.79 0.11 0.24
Mg 1.77 -0.51 2.17
Mg 1.50 2.13 0.27
O 3.73 0.08 -1.79
Mg 3.67 0.43 0.39
O 3.53 0.08 2.34
O 4.33 2.75 -3.80
Mg 3.79 2.06 -2.02
O 3.31 2.46 -0.18
Mg 7.98 -0.78 -2.68
O 7.38 -1.06 -1.00
Mg 7.05 -0.60 0.80
O 6.85 0.37 -3.48
Mg 5.78 0.20 -1.55
O 5.57 0.53 0.39
Mg 5.34 0.78 2.59
O 6.37 1.19 4.34
Mg 6.13 2.08 -3.52
O 5.72 2.32 -1.69
Mg 5.33 2.56 0.26
O 5.72 2.72 2.08
Mg 6.83 3.05 3.54
O 7.05 -0.44 2.65
Mg 7.94 -0.02 4.25
O 9.47 0.59 5.05
O 8.34 3.72 4.35
Mg 9.37 2.40 5.03

---

Snake cut from silver, Ag30:

Root-mean-square spreads of the atoms along three axes (Å): as cut 6.7 × 2.5 × 1.1, relaxed 3.4 × 2.1 × 1.5

Energy released: 11.5 eV, error not measured